**Computed bonds broken and formed (gas phase, 298.15 K, bond dissociation enthalpies in kJ/mol, ±2 kJ/mol)**

Cc1coc(Cl)n1 + ClCl (chlorine) -> Clc1coc(Cl)n1 + CCl (chloromethane); broken C-C in Cc1coc(Cl)n1 470.4, Cl-Cl in ClCl (chlorine) 242.0; formed C-Cl in Clc1coc(Cl)n1 418.5, C-Cl in CCl (chloromethane) 349.7; ΔH 712.4 - 768.2 = -55.8 kJ/mol